Computed conformers (gas phase, atoms numbered as in the SMILES, hydrogens last, ±0.1 kcal/mol)

NC(=O)[C@@H]1CC[C@H]2CCN[C@H]2C1:

conformer: shape | ΔE (kcal/mol)
- 1: H13-N1-C2-O3 -176°; N1-C2-C4-C5 -113°; C2 on C4 equatorial; C8 on C7 equatorial; N10 on C11 axial | 0.00
- 2: H13-N1-C2-O3 175°; N1-C2-C4-C5 -133°; C2 on C4 equatorial; C8 on C7 equatorial; N10 on C11 axial | 1.04
- 3: H13-N1-C2-O3 170°; N1-C2-C4-C5 19°; C2 on C4 equatorial; C8 on C7 equatorial; N10 on C11 axial | 2.16
- 4: H13-N1-C2-O3 -177°; N1-C2-C4-C5 -145° | 3.02
- 5: H13-N1-C2-O3 6°; N1-C2-C4-C5 -162° | 3.59

NC(=O)CNCC(N)=O:

- 1: H10-N1-C2-O3 8°; N1-C2-C4-N5 103°; C2-C4-N5-C6 -58°; C4-N5-C6-C7 -63°; N5-C6-C7-N8 -58° | 0.00
- 2: H10-N1-C2-O3 -179°; N1-C2-C4-N5 -16°; C2-C4-N5-C6 170°; C4-N5-C6-C7 -80°; N5-C6-C7-N8 -20° | 0.08
- 3: H10-N1-C2-O3 -174°; N1-C2-C4-N5 13°; C2-C4-N5-C6 -166°; C4-N5-C6-C7 -70°; N5-C6-C7-N8 158° | 0.14
- 4: H10-N1-C2-O3 172°; N1-C2-C4-N5 -19°; C2-C4-N5-C6 174°; C4-N5-C6-C7 -174°; N5-C6-C7-N8 19° | 0.73

18
NC(=O)CNCC(N)=O conformer 1, 0.00 kcal/mol
N -0.482 2.109 0.792
C -0.824 0.991 1.483
O -0.832 0.931 2.699
C -1.185 -0.225 0.637
N -0.106 -1.212 0.585
C 1.126 -0.643 0.046
C 0.880 -0.215 -1.393
N 0.460 -1.212 -2.204
O 1.041 0.935 -1.769
H -0.107 2.872 1.329
H -0.199 2.037 -0.174
H -2.057 -0.691 1.088
H -1.439 0.070 -0.383
H 0.065 -1.551 1.523
H 1.492 0.236 0.582
H 1.901 -1.410 0.065
H 0.115 -2.055 -1.779
H 0.149 -0.969 -3.127

18
NC(=O)CNCC(N)=O conformer 2, 0.08 kcal/mol
N -1.421 2.040 -0.646
C -1.290 1.718 0.664
O -1.634 2.444 1.574
C -0.645 0.371 0.938
N -0.602 -0.508 -0.228
C 0.225 -1.687 0.008
C 1.716 -1.425 -0.142
N 2.036 -0.323 -0.858
O 2.535 -2.183 0.338
H -1.132 1.391 -1.354
H -1.833 2.922 -0.885
H 0.380 0.575 1.252
H -1.162 -0.066 1.796
H -1.542 -0.813 -0.445
H 0.085 -2.127 0.999
H -0.028 -2.449 -0.729
H 3.003 -0.121 -1.031
H 1.307 0.243 -1.250

18
NC(=O)CNCC(N)=O conformer 3, 0.14 kcal/mol
N 2.140 -2.135 0.457
C 2.132 -0.885 0.973
O 2.956 -0.470 1.765
C 1.004 0.003 0.475
N -0.039 -0.736 -0.231
C -0.927 0.137 -0.969
C -1.821 0.983 -0.066
N -2.321 2.112 -0.626
O -2.093 0.628 1.064
H 1.475 -2.371 -0.257
H 2.899 -2.748 0.691
H 1.461 0.708 -0.223
H 0.639 0.576 1.330
H -0.605 -1.215 0.462
H -1.590 -0.465 -1.593
H -0.340 0.770 -1.636
H -2.941 2.685 -0.085
H -2.030 2.423 -1.531

18
NC(=O)CNCC(N)=O conformer 4, 0.73 kcal/mol
N -2.144 -1.154 1.046
C -2.162 0.189 1.227
O -3.007 0.772 1.875
C -1.036 0.947 0.545
N 0.101 0.108 0.179
C 1.080 0.857 -0.602
C 2.220 0.006 -1.133
N 1.978 -1.327 -1.162
O 3.259 0.512 -1.505
H -1.490 -1.551 0.397
H -2.926 -1.688 1.376
H -1.455 1.369 -0.371
H -0.777 1.786 1.195
H 0.549 -0.212 1.031
H 0.572 1.277 -1.472
H 1.532 1.693 -0.061
H 1.056 -1.662 -0.958
H 2.652 -1.921 -1.608

CN(C)N(C#N)C(=O)O:

- 1: C1-N2-N4-C5 -62°; N2-N4-C7-O8 -180°; N4-C7-O9-H16 0° | 0.00
- 2: C1-N2-N4-C5 62°; N2-N4-C7-O8 -1°; N4-C7-O9-H16 180° | 2.29
- 3: C1-N2-N4-C5 62°; N2-N4-C7-O8 180°; N4-C7-O9-H16 180° | 2.36
- 4: C1-N2-N4-C5 116°; N2-N4-C7-O8 0°; N4-C7-O9-H16 -180° | 2.55
- 5: C1-N2-N4-C5 114°; N2-N4-C7-O8 180°; N4-C7-O9-H16 180° | 4.56

16
CN(C)N(C#N)C(=O)O conformer 1, 0.00 kcal/mol
C 0.964 1.327 0.195
N -0.103 0.347 0.404
C -1.410 0.863 -0.007
N 0.190 -0.849 -0.290
C 0.304 -0.826 -1.629
N 0.373 -0.667 -2.776
C 0.364 -2.048 0.436
O 0.615 -3.081 -0.102
O 0.212 -1.863 1.742
H 1.907 0.905 0.532
H 0.732 2.207 0.789
H 1.048 1.614 -0.858
H -2.167 0.109 0.189
H -1.423 1.128 -1.069
H -1.622 1.748 0.586
H 0.016 -0.914 1.859

16
CN(C)N(C#N)C(=O)O conformer 2, 2.29 kcal/mol
C -1.375 0.388 -1.072
N 0.024 0.391 -0.663
C 0.859 -0.435 -1.525
N 0.137 -0.037 0.672
C -0.256 -1.287 0.990
N -0.621 -2.378 1.138
C 0.618 0.862 1.620
O 0.960 1.982 1.386
O 0.635 0.269 2.824
H -1.815 -0.616 -1.049
H -1.425 0.773 -2.086
H -1.938 1.048 -0.417
H 0.533 -1.481 -1.547
H 1.888 -0.380 -1.181
H 0.801 -0.026 -2.531
H 0.975 0.927 3.440

16
CN(C)N(C#N)C(=O)O conformer 3, 2.36 kcal/mol
C 0.311 1.396 -0.976
N -0.335 0.173 -0.513
C -1.683 0.414 -0.012
N 0.448 -0.433 0.490
C 0.673 0.242 1.638
N 0.783 0.930 2.565
C 1.003 -1.697 0.339
O 1.673 -2.215 1.188
O 0.691 -2.229 -0.845
H -0.293 1.806 -1.781
H 1.297 1.152 -1.363
H 0.404 2.145 -0.181
H -2.124 -0.533 0.288
H -1.696 1.109 0.835
H -2.269 0.834 -0.825
H 1.118 -3.094 -0.849

16
CN(C)N(C#N)C(=O)O conformer 4, 2.55 kcal/mol
C -1.131 -1.353 -0.163
N 0.239 -0.852 -0.134
C 0.805 -0.607 -1.456
N 0.364 0.276 0.701
C 1.159 0.116 1.776
N 1.850 -0.049 2.692
C -0.285 1.473 0.436
O -1.000 1.650 -0.513
O -0.000 2.380 1.377
H -1.463 -1.523 0.858
H -1.821 -0.677 -0.671
H -1.112 -2.308 -0.683
H 0.241 0.131 -2.030
H 0.804 -1.556 -1.987
H 1.835 -0.278 -1.341
H -0.485 3.178 1.137

c1ncc(C2CC2)cc1C1CC1:

- 1: C3-C4-C5-C6 146°; C8-C9-C10-C11 144° | 0.00
- 2: C3-C4-C5-C6 -145°; C8-C9-C10-C11 -55° | 0.62
- 3: C3-C4-C5-C6 56°; C8-C9-C10-C11 145° | 1.04
- 4: C3-C4-C5-C6 56°; C8-C9-C10-C11 54° | 1.69

CNc1cnnc(F)c1/C(N)=N/OC(=O)O:

- 1: C1-N2-C3-C4 -1°; C7-C9-C10-N11 11°; C9-C10-N11-H22 -173°; C10-N12-O13-C14 173°; N12-O13-C14-O15 -2°; hydrogen bond N2-H···N12 1.84 Å | 0.00
- 2: C1-N2-C3-C4 -6°; C7-C9-C10-N11 29°; C9-C10-N11-H22 -17°; C10-N12-O13-C14 -165°; N12-O13-C14-O15 -176°; hydrogen bond N2-H···N12 2.00 Å; hydrogen bond O16-H···N12 1.86 Å | 2.05
- 3: C1-N2-C3-C4 -1°; C7-C9-C10-N11 10°; C9-C10-N11-H22 -174°; C10-N12-O13-C14 177°; N12-O13-C14-O15 179°; hydrogen bond N2-H···N12 1.85 Å | 2.32
- 4: C1-N2-C3-C4 -1°; C7-C9-C10-N11 14°; C9-C10-N11-H22 -17°; C10-N12-O13-C14 170°; N12-O13-C14-O15 -3°; hydrogen bond N2-H···N12 1.85 Å | 2.60

CNc1cnnc(F)c1/C(N)=N\OC(=O)O:

- 1: C1-N2-C3-C4 10°; C7-C9-C10-N11 57°; C9-C10-N11-H22 -28°; C10-N12-O13-C14 173°; N12-O13-C14-O15 176°; hydrogen bond O16-H···N12 1.85 Å | 0.00
- 2: C1-N2-C3-C4 -11°; C7-C9-C10-N11 -92°; C9-C10-N11-H22 -169°; C10-N12-O13-C14 97°; N12-O13-C14-O15 -13°; hydrogen bond N2-H···O15 2.11 Å | 1.92
- 3: C1-N2-C3-C4 4°; C7-C9-C10-N11 -127°; C9-C10-N11-H22 175°; C10-N12-O13-C14 -172°; N12-O13-C14-O15 1° | 2.43